Enthalpies of homolysis, calculated (isolated molecules, 298.15 K, machine-learned potential, ±2 kJ/mol)

NCC1CCN(CO)C1

bond: radicals formed | enthalpy of homolysis (kJ/mol)
C-N: amino radical ([NH2]) + [CH2]C1CCN(CO)C1 | 360.1
C-C: [CH2]N + OCN1C[CH]CC1 | 335.5
C-N: NCC1CC[N]C1 + [CH2]O | 332.4
C-O: [CH2]N1CCC(CN)C1 + hydroxyl radical ([OH]) | 377.2
N-H: [NH]CC1CCN(CO)C1 + hydrogen atom ([H]) | 414.4
C-H: N[CH]C1CCN(CO)C1 + hydrogen atom ([H]) | 386.2
C-H: NC[C]1CCN(CO)C1 + hydrogen atom ([H]) | 403.8
C-H: NCC1[CH]CN(CO)C1 + hydrogen atom ([H]) | 409.3
C-H: NCC1C[CH]N(CO)C1 + hydrogen atom ([H]) | 377.7
C-H: NCC1CCN([CH]O)C1 + hydrogen atom ([H]) | 396.0
O-H: NCC1CCN(C[O])C1 + hydrogen atom ([H]) | 439.7
C-H: NCC1[CH]N(CO)CC1 + hydrogen atom ([H]) | 379.8

O=C(O)c1nc(Cl)no1

C-O: O=[C]c1nc(Cl)no1 + hydroxyl radical ([OH]) | 460.4
C-C: O=[C]O + Clc1n[c]on1 | 438.9
C-Cl: O=C(O)c1n[c]no1 + chlorine atom ([Cl]) | 415.7
O-H: [O]C(=O)c1nc(Cl)no1 + hydrogen atom ([H]) | 470.3

CC(=O)Oc1ccc2cc(C3CC3)oc2c1

C-C: methyl radical ([CH3]) + O=[C]Oc1ccc2cc(C3CC3)oc2c1 | 396.0
C-O: acetyl radical (C[C]=O) + [O]c1ccc2cc(C3CC3)oc2c1 | 303.2
C-O: CC([O])=O + [c]1ccc2cc(C3CC3)oc2c1 | 420.2
C-C: CC(=O)Oc1ccc2c[c]oc2c1 + [CH]1CC1 | 513.5
C-H: [CH2]C(=O)Oc1ccc2cc(C3CC3)oc2c1 + hydrogen atom ([H]) | 412.0
C-H: CC(=O)Oc1[c]cc2cc(C3CC3)oc2c1 + hydrogen atom ([H]) | 478.4
C-H: CC(=O)Oc1c[c]c2cc(C3CC3)oc2c1 + hydrogen atom ([H]) | 475.4
C-H: CC(=O)Oc1ccc2[c]c(C3CC3)oc2c1 + hydrogen atom ([H]) | 503.5
C-H: CC(=O)Oc1ccc2cc([C]3CC3)oc2c1 + hydrogen atom ([H]) | 401.8
C-H: CC(=O)Oc1ccc2cc(C3[CH]C3)oc2c1 + hydrogen atom ([H]) | 460.1
C-H: CC(=O)Oc1[c]c2oc(C3CC3)cc2cc1 + hydrogen atom ([H]) | 489.5

C#CCNc1cccc(Cc2ccccc2)c1

C-C: [C]#C + [CH2]Nc1cccc(Cc2ccccc2)c1 | 479.8
C-N: C#C[CH2] + [NH]c1cccc(Cc2ccccc2)c1 | 253.1
C-N: C#CC[NH] + [c]1cccc(Cc2ccccc2)c1 | 424.4
C-C: C#CCNc1c[c]ccc1 + benzyl radical ([CH2]c1ccccc1) | 381.7
C-C: C#CCNc1cccc([CH2])c1 + phenyl radical ([c]1ccccc1) | 383.4
C-H: [C]#CCNc1cccc(Cc2ccccc2)c1 + hydrogen atom ([H]) | 555.4
C-H: C#C[CH]Nc1cccc(Cc2ccccc2)c1 + hydrogen atom ([H]) | 335.9
N-H: C#CC[N]c1cccc(Cc2ccccc2)c1 + hydrogen atom ([H]) | 373.6
C-H: C#CCNc1[c]ccc(Cc2ccccc2)c1 + hydrogen atom ([H]) | 474.4
C-H: C#CCNc1c[c]cc(Cc2ccccc2)c1 + hydrogen atom ([H]) | 470.0
C-H: C#CCNc1cc[c]c(Cc2ccccc2)c1 + hydrogen atom ([H]) | 475.5
C-H: C#CCNc1cccc([CH]c2ccccc2)c1 + hydrogen atom ([H]) | 350.4
C-H: C#CCNc1cccc(Cc2[c]cccc2)c1 + hydrogen atom ([H]) | 470.8
C-H: C#CCNc1cccc(Cc2c[c]ccc2)c1 + hydrogen atom ([H]) | 470.5
C-H: C#CCNc1cccc(Cc2cc[c]cc2)c1 + hydrogen atom ([H]) | 471.6
C-H: C#CCNc1[c]c(Cc2ccccc2)ccc1 + hydrogen atom ([H]) | 471.0

CCC(C)n1cncn1

C-C: methyl radical ([CH3]) + [CH2]C(C)n1cncn1 | 385.5
C-C: ethyl radical ([CH2]C) + C[CH]n1cncn1 | 353.2
C-C: CC[CH]n1cncn1 + methyl radical ([CH3]) | 358.6
C-N: C[CH]CC + C1=NC=N[N]1 | 410.9
C-H: [CH2]CC(C)n1cncn1 + hydrogen atom ([H]) | 425.9
C-H: C[CH]C(C)n1cncn1 + hydrogen atom ([H]) | 419.3
C-H: CC[C](C)n1cncn1 + hydrogen atom ([H]) | 392.2
C-H: [CH2]C(CC)n1cncn1 + hydrogen atom ([H]) | 431.9
C-H: CCC(C)n1[c]ncn1 + hydrogen atom ([H]) | 495.6
C-H: CCC(C)n1cn[c]n1 + hydrogen atom ([H]) | 494.8

ONc1ccc2nc[nH]c2c1

N-O: hydroxyl radical ([OH]) + [NH]c1ccc2nc[nH]c2c1 | 202.2
C-N: [NH]O + [c]1ccc2nc[nH]c2c1 | 353.5
O-H: [O]Nc1ccc2nc[nH]c2c1 + hydrogen atom ([H]) | 295.0
N-H: O[N]c1ccc2nc[nH]c2c1 + hydrogen atom ([H]) | 304.8
C-H: ONc1[c]cc2nc[nH]c2c1 + hydrogen atom ([H]) | 475.6
C-H: ONc1c[c]c2nc[nH]c2c1 + hydrogen atom ([H]) | 479.3
C-H: ONc1ccc2n[c][nH]c2c1 + hydrogen atom ([H]) | 484.5
N-H: ONc1ccc2c(c1)[N]C=N2 + hydrogen atom ([H]) | 394.5
C-H: ONc1[c]c2[nH]cnc2cc1 + hydrogen atom ([H]) | 481.7

O=Cc1cccc(C(=O)NCc2ccccc2)c1

C-C: formyl radical ([CH]=O) + O=C(NCc1ccccc1)c1c[c]ccc1 | 413.5
C-C: O=Cc1c[c]ccc1 + O=[C]NCc1ccccc1 | 423.7
C-N: O=[C]c1cccc(C=O)c1 + [NH]Cc1ccccc1 | 407.5
C-N: [NH]C(=O)c1cccc(C=O)c1 + benzyl radical ([CH2]c1ccccc1) | 345.3
C-C: [CH2]NC(=O)c1cccc(C=O)c1 + phenyl radical ([c]1ccccc1) | 399.3
C-H: O=[C]c1cccc(C(=O)NCc2ccccc2)c1 + hydrogen atom ([H]) | 380.8
C-H: O=Cc1[c]ccc(C(=O)NCc2ccccc2)c1 + hydrogen atom ([H]) | 473.5
C-H: O=Cc1c[c]cc(C(=O)NCc2ccccc2)c1 + hydrogen atom ([H]) | 472.7
C-H: O=Cc1cc[c]c(C(=O)NCc2ccccc2)c1 + hydrogen atom ([H]) | 463.9
N-H: O=Cc1cccc(C(=O)[N]Cc2ccccc2)c1 + hydrogen atom ([H]) | 444.0
C-H: O=Cc1cccc(C(=O)N[CH]c2ccccc2)c1 + hydrogen atom ([H]) | 341.7
C-H: O=Cc1cccc(C(=O)NCc2[c]cccc2)c1 + hydrogen atom ([H]) | 468.6
C-H: O=Cc1cccc(C(=O)NCc2c[c]ccc2)c1 + hydrogen atom ([H]) | 469.1
C-H: O=Cc1cccc(C(=O)NCc2cc[c]cc2)c1 + hydrogen atom ([H]) | 470.3
C-H: O=Cc1[c]c(C(=O)NCc2ccccc2)ccc1 + hydrogen atom ([H]) | 467.0

CC(C)(C)c1cccc2c1ccc1cc(S(N)(=O)=O)ccc12

C-C: methyl radical ([CH3]) + C[C](C)c1cccc2c1ccc1cc(S(N)(=O)=O)ccc12 | 309.8
C-C: tert-butyl radical (C[C](C)C) + NS(=O)(=O)c1ccc2c(ccc3[c]cccc32)c1 | 388.0
C-S: CC(C)(C)c1cccc2c1ccc1c[c]ccc12 + N[S](=O)=O | 357.4
N-S: CC(C)(C)c1cccc2c1ccc1cc([S](=O)=O)ccc12 + amino radical ([NH2]) | 319.1
C-H: [CH2]C(C)(C)c1cccc2c1ccc1cc(S(N)(=O)=O)ccc12 + hydrogen atom ([H]) | 415.0
C-H: CC(C)(C)c1[c]ccc2c1ccc1cc(S(N)(=O)=O)ccc12 + hydrogen atom ([H]) | 460.3
C-H: CC(C)(C)c1c[c]cc2c1ccc1cc(S(N)(=O)=O)ccc12 + hydrogen atom ([H]) | 471.2
C-H: CC(C)(C)c1cc[c]c2c1ccc1cc(S(N)(=O)=O)ccc12 + hydrogen atom ([H]) | 465.0
C-H: CC(C)(C)c1cccc2c1[c]cc1cc(S(N)(=O)=O)ccc12 + hydrogen atom ([H]) | 450.0
C-H: CC(C)(C)c1cccc2c1c[c]c1cc(S(N)(=O)=O)ccc12 + hydrogen atom ([H]) | 473.6
C-H: CC(C)(C)c1cccc2c1ccc1[c]c(S(N)(=O)=O)ccc12 + hydrogen atom ([H]) | 481.6
N-H: CC(C)(C)c1cccc2c1ccc1cc(S([NH])(=O)=O)ccc12 + hydrogen atom ([H]) | 442.7
C-H: CC(C)(C)c1cccc2c1ccc1cc(S(N)(=O)=O)[c]cc12 + hydrogen atom ([H]) | 478.2
C-H: CC(C)(C)c1cccc2c1ccc1cc(S(N)(=O)=O)c[c]c12 + hydrogen atom ([H]) | 465.3